A distorted molecule: calculated positions (Å) and forces (eV/Å, ±0.009); atoms in the order of the SMILES, hydrogens last

## CC(=O)[C@@H]1CC[C@H](B(O)O)C1

Energy above the relaxed shape: 0.334 eV

{"atoms": ["C", "C", "O", "C", "C", "C", "C", "B", "O", "O", "C", "H", "H", "H", "H", "H", "H", "H", "H", "H", "H", "H", "H", "H"],
 "positions": [[1.68, -2.167, -1.422], [1.327, -0.826, -0.816], [1.456, 0.159, -1.465], [0.721, -0.803, 0.596], [-0.677, -1.338, 0.543], [-1.479, -0.125, 0.064], [-0.864, 1.046, 0.786], [-0.88, 2.373, -0.085], [-0.046, 2.559, -1.14], [-1.779, 3.395, 0.155], [0.586, 0.621, 1.165], [2.499, -2.053, -2.053], [1.844, -2.931, -0.604], [0.799, -2.515, -2.02], [1.385, -1.477, 1.195], [-1.034, -1.613, 1.552], [-0.82, -2.228, -0.112], [-2.515, -0.207, 0.234], [-1.333, -0.01, -1.014], [-1.43, 1.209, 1.734], [0.544, 1.856, -1.249], [-2.313, 3.233, 0.922], [0.733, 0.593, 2.239], [1.354, 1.303, 0.824]],
 "forces": [[-2.066, -1.222, 1.882], [-0.678, -1.768, 1.286], [0.371, 2.151, -1.266], [2.012, -0.487, 0.109], [-1.463, -0.798, -0.081], [1.013, -0.525, -0.838], [0.164, 1.326, 1.192], [-0.475, 0.476, -0.006], [-1.668, 1.758, 0.572], [0.622, -0.24, -0.456], [-0.205, -0.612, 0.073], [1.385, 0.047, -1.005], [-0.004, 0.745, -1.063], [0.716, 0.285, 0.43], [-0.485, 0.623, -0.237], [0.293, 0.038, -0.327], [0.212, 0.554, 0.459], [-1.243, -0.175, 0.21], [-0.049, -0.078, -0.039], [0.333, -0.075, -0.555], [1.546, -1.811, -0.407], [-0.218, -0.11, 0.291], [-0.245, -0.13, 0.239], [0.133, 0.026, -0.466]]}

Bond to hydrogen, length, relaxed length, force on H away from its neighbour:
C1–H12 1.040 1.086 1.705
C1–H13 1.131 1.088 -1.272
C1–H14 1.120 1.091 -0.881
C4–H15 1.120 1.091 -0.789
C5–H16 1.105 1.089 -0.403
C5–H17 1.114 1.090 -0.740
C6–H18 1.053 1.090 1.270
C6–H19 1.094 1.093 0.024
C7–H20 1.116 1.094 -0.651
O9–H21 0.924 0.966 2.412
O10–H22 0.949 0.956 0.377
C11–H23 1.084 1.089 0.207
C11–H24 1.082 1.087 0.258